Bond dissociation enthalpies (computed, isolated molecules, 298.15 K, ±2 kJ/mol)

CCC(Br)C1CCC1:

bond	radicals formed	bond dissociation enthalpy (kJ/mol)
C-C	methyl radical, [CH3] + [CH2]C(Br)C1CCC1	375.2
C-C	ethyl radical, [CH2]C + Br[CH]C1CCC1	370.1
C-Br	CC[CH]C1CCC1 + bromine atom, [Br]	303.1
C-C	CC[CH]Br + [CH]1CCC1	382.9
C-H	[CH2]CC(Br)C1CCC1 + hydrogen atom, [H]	425.8
C-H	C[CH]C(Br)C1CCC1 + hydrogen atom, [H]	400.7
C-H	CC[C](Br)C1CCC1 + hydrogen atom, [H]	406.5
C-H	CCC(Br)[C]1CCC1 + hydrogen atom, [H]	398.5
C-H	CCC(Br)C1[CH]CC1 + hydrogen atom, [H]	420.2
C-H	CCC(Br)C1C[CH]C1 + hydrogen atom, [H]	419.2

CN(CP(C)C)C(=O)Cc1ccc(C#N)cc1:

bond	radicals formed	bond dissociation enthalpy (kJ/mol)
C-N	methyl radical, [CH3] + CP(C)C[N]C(=O)Cc1ccc(C#N)cc1	346.6
C-N	C[N]C(=O)Cc1ccc(C#N)cc1 + [CH2]P(C)C	354.5
C-P	[CH2]N(C)C(=O)Cc1ccc(C#N)cc1 + C[P]C	273.4
C-P	C[P]CN(C)C(=O)Cc1ccc(C#N)cc1 + methyl radical, [CH3]	314.8
C-N	C[N]CP(C)C + N#Cc1ccc(C[C]=O)cc1	381.2
C-C	CN([C]=O)CP(C)C + [CH2]c1ccc(C#N)cc1	305.5
C-C	[CH2]C(=O)N(C)CP(C)C + N#Cc1cc[c]cc1	421.3
C-C	CN(CP(C)C)C(=O)Cc1cc[c]cc1 + [C]#N	560.8
C-H	[CH2]N(CP(C)C)C(=O)Cc1ccc(C#N)cc1 + hydrogen atom, [H]	388.3
C-H	CN([CH]P(C)C)C(=O)Cc1ccc(C#N)cc1 + hydrogen atom, [H]	376.5
C-H	[CH2]P(C)CN(C)C(=O)Cc1ccc(C#N)cc1 + hydrogen atom, [H]	411.5
C-H	CN(CP(C)C)C(=O)[CH]c1ccc(C#N)cc1 + hydrogen atom, [H]	360.7
C-H	CN(CP(C)C)C(=O)Cc1[c]cc(C#N)cc1 + hydrogen atom, [H]	477.9
C-H	CN(CP(C)C)C(=O)Cc1c[c]c(C#N)cc1 + hydrogen atom, [H]	478.5

CSC1CCC(NC(C)=O)CC1C(C)=O:

bond	radicals formed	bond dissociation enthalpy (kJ/mol)
C-S	methyl radical, [CH3] + CC(=O)NC1CCC([S])C(C(C)=O)C1	310.4
C-S	C[S] + CC(=O)NC1CC[CH]C(C(C)=O)C1	306.4
C-N	CSC1CC[CH]CC1C(C)=O + CC([NH])=O	406.4
C-N	CSC1CCC([NH])CC1C(C)=O + acetyl radical, C[C]=O	410.9
C-C	CSC1CCC(N[C]=O)CC1C(C)=O + methyl radical, [CH3]	371.7
C-C	CSC1[CH]CC(NC(C)=O)CC1 + acetyl radical, C[C]=O	343.9
C-C	CSC1CCC(NC(C)=O)CC1[C]=O + methyl radical, [CH3]	362.8
C-H	[CH2]SC1CCC(NC(C)=O)CC1C(C)=O + hydrogen atom, [H]	395.3
C-H	CS[C]1CCC(NC(C)=O)CC1C(C)=O + hydrogen atom, [H]	393.4
C-H	CSC1[CH]CC(NC(C)=O)CC1C(C)=O + hydrogen atom, [H]	417.2
C-H	CSC1C[CH]C(NC(C)=O)CC1C(C)=O + hydrogen atom, [H]	418.2
C-H	CSC1CC[C](NC(C)=O)CC1C(C)=O + hydrogen atom, [H]	398.4
N-H	CSC1CCC([N]C(C)=O)CC1C(C)=O + hydrogen atom, [H]	451.5
C-H	[CH2]C(=O)NC1CCC(SC)C(C(C)=O)C1 + hydrogen atom, [H]	413.2
C-H	CSC1CCC(NC(C)=O)[CH]C1C(C)=O + hydrogen atom, [H]	424.3
C-H	CSC1CCC(NC(C)=O)C[C]1C(C)=O + hydrogen atom, [H]	374.5
C-H	[CH2]C(=O)C1CC(NC(C)=O)CCC1SC + hydrogen atom, [H]	404.3

C=COCC(=C)Oc1ccccc1:

bond	radicals formed	bond dissociation enthalpy (kJ/mol)
C-O	vinyl radical, [CH]=C + C=C(C[O])Oc1ccccc1	424.4
C-O	C=C[O] + [CH2]C(=C)Oc1ccccc1	219.7
C-C	[CH2]OC=C + C=[C]Oc1ccccc1	409.5
C-O	C=[C]COC=C + phenoxy radical, [O]c1ccccc1	332.8
C-O	C=COCC(=C)[O] + phenyl radical, [c]1ccccc1	323.6
C-H	[CH]=COCC(=C)Oc1ccccc1 + hydrogen atom, [H]	472.7
C-H	C=[C]OCC(=C)Oc1ccccc1 + hydrogen atom, [H]	465.9
C-H	C=CO[CH]C(=C)Oc1ccccc1 + hydrogen atom, [H]	361.3
C-H	[CH]=C(COC=C)Oc1ccccc1 + hydrogen atom, [H]	479.3
C-H	C=COCC(=C)Oc1[c]cccc1 + hydrogen atom, [H]	477.9
C-H	C=COCC(=C)Oc1c[c]ccc1 + hydrogen atom, [H]	471.8
C-H	C=COCC(=C)Oc1cc[c]cc1 + hydrogen atom, [H]	474.2

OCc1nc2ccc(-c3ccccc3)cc2[nH]1:

bond	radicals formed	bond dissociation enthalpy (kJ/mol)
C-O	hydroxyl radical, [OH] + [CH2]c1nc2ccc(-c3ccccc3)cc2[nH]1	342.6
C-C	[CH2]O + [c]1nc2ccc(-c3ccccc3)cc2[nH]1	442.4
C-C	OCc1nc2cc[c]cc2[nH]1 + phenyl radical, [c]1ccccc1	495.0
O-H	[O]Cc1nc2ccc(-c3ccccc3)cc2[nH]1 + hydrogen atom, [H]	438.8
C-H	O[CH]c1nc2ccc(-c3ccccc3)cc2[nH]1 + hydrogen atom, [H]	339.3
C-H	OCc1nc2[c]cc(-c3ccccc3)cc2[nH]1 + hydrogen atom, [H]	478.7
C-H	OCc1nc2c[c]c(-c3ccccc3)cc2[nH]1 + hydrogen atom, [H]	472.2
C-H	OCc1nc2ccc(-c3[c]cccc3)cc2[nH]1 + hydrogen atom, [H]	470.2
C-H	OCc1nc2ccc(-c3c[c]ccc3)cc2[nH]1 + hydrogen atom, [H]	470.7
C-H	OCc1nc2ccc(-c3cc[c]cc3)cc2[nH]1 + hydrogen atom, [H]	472.5
C-H	OCc1nc2ccc(-c3ccccc3)[c]c2[nH]1 + hydrogen atom, [H]	474.9
N-H	OCC1=Nc2ccc(-c3ccccc3)cc2[N]1 + hydrogen atom, [H]	409.6

FC(F)(F)C1CCS1:

bond	radicals formed	bond dissociation enthalpy (kJ/mol)
C-F	fluorine atom, [F] + F[C](F)C1CCS1	525.0
C-C	F[C](F)F + [CH]1CCS1	392.3
C-H	FC(F)(F)[C]1CCS1 + hydrogen atom, [H]	392.8
C-H	FC(F)(F)C1[CH]CS1 + hydrogen atom, [H]	420.0
C-H	FC(F)(F)C1C[CH]S1 + hydrogen atom, [H]	396.4

COCC(=O)NCN(C)C:

bond	radicals formed	bond dissociation enthalpy (kJ/mol)
C-O	methyl radical, [CH3] + CN(C)CNC(=O)C[O]	349.6
C-O	methoxy radical, C[O] + [CH2]C(=O)NCN(C)C	348.1
C-C	[CH2]OC + CN(C)CN[C]=O	355.2
C-N	COC[C]=O + CN(C)C[NH]	417.2
C-N	COCC([NH])=O + [CH2]N(C)C	393.2
C-N	[CH2]NC(=O)COC + C[N]C	316.3
C-N	C[N]CNC(=O)COC + methyl radical, [CH3]	336.0
C-H	[CH2]OCC(=O)NCN(C)C + hydrogen atom, [H]	406.3
C-H	CO[CH]C(=O)NCN(C)C + hydrogen atom, [H]	373.7
N-H	COCC(=O)[N]CN(C)C + hydrogen atom, [H]	464.5
C-H	COCC(=O)N[CH]N(C)C + hydrogen atom, [H]	391.4
C-H	[CH2]N(C)CNC(=O)COC + hydrogen atom, [H]	386.0

CC(CCc1ccccc1)CCC1CC1:

bond	radicals formed	bond dissociation enthalpy (kJ/mol)
C-C	methyl radical, [CH3] + [CH](CCc1ccccc1)CCC1CC1	362.9
C-C	C[CH]CCC1CC1 + [CH2]Cc1ccccc1	367.9
C-C	[CH2]C(C)CCC1CC1 + benzyl radical, [CH2]c1ccccc1	323.7
C-C	[CH2]CC(C)CCC1CC1 + phenyl radical, [c]1ccccc1	430.0
C-C	C[CH]CCc1ccccc1 + [CH2]CC1CC1	365.9
C-C	[CH2]C(C)CCc1ccccc1 + [CH2]C1CC1	359.9
C-C	[CH2]CC(C)CCc1ccccc1 + [CH]1CC1	409.3
C-H	[CH2]C(CCc1ccccc1)CCC1CC1 + hydrogen atom, [H]	424.1
C-H	C[C](CCc1ccccc1)CCC1CC1 + hydrogen atom, [H]	398.5
C-H	CC([CH]Cc1ccccc1)CCC1CC1 + hydrogen atom, [H]	413.1
C-H	CC(C[CH]c1ccccc1)CCC1CC1 + hydrogen atom, [H]	368.9
C-H	CC(CCc1[c]cccc1)CCC1CC1 + hydrogen atom, [H]	469.1
C-H	CC(CCc1c[c]ccc1)CCC1CC1 + hydrogen atom, [H]	470.2
C-H	CC(CCc1cc[c]cc1)CCC1CC1 + hydrogen atom, [H]	472.2
C-H	CC([CH]CC1CC1)CCc1ccccc1 + hydrogen atom, [H]	410.2
C-H	CC(C[CH]C1CC1)CCc1ccccc1 + hydrogen atom, [H]	401.0
C-H	CC(CC[C]1CC1)CCc1ccccc1 + hydrogen atom, [H]	441.2
C-H	CC(CCc1ccccc1)CCC1[CH]C1 + hydrogen atom, [H]	454.5